# Geometry, calculated (gas phase, Å, at the energy minimum)

## CS(=O)(=O)[C@@]12NC[C@@H](/C=N/O)[C@@]1(C/C=N/O)C[C@@H]1CCNCC[C@@H]12, C15H26N4O4S

Rotational constants (GHz): 0.267, 0.211, 0.164

50
C15H26N4O4S
H -0.4144 2.8277 0.8162
O -0.5161 -3.3946 0.1426
H 1.7019 1.8577 -0.3525
H -1.6055 -0.6760 -2.6694
H 0.8373 2.0267 3.4581
H 3.6459 2.3601 1.1832
H 0.2999 -1.6269 3.0603
H 0.4100 -1.5615 -3.2660
C 0.1626 -1.8412 -2.2435
H -1.4085 2.4265 2.1986
H -0.1768 1.8867 -0.8385
O 1.7326 -2.8120 0.9879
C -0.5208 1.1135 -1.5167
N -3.3313 -1.8535 -0.8972
N 1.8774 3.0981 1.9334
H -1.3520 -1.9811 2.4296
H -1.5066 1.4187 -1.8714
C 0.4914 -0.8256 -0.1601
H -2.0515 -0.6282 0.9771
C -2.2625 -2.2422 -1.4662
C 0.9919 0.1790 0.8892
O 0.8723 1.0617 -4.8484
H 0.3651 1.1221 -5.6607
O -4.2187 -2.9365 -0.7321
C 0.3900 1.0761 -2.6985
H -0.2428 -3.3101 2.8512
C 0.6573 2.7602 2.6546
H 1.4985 -0.3700 1.6862
N -0.1288 1.1054 -3.8623
H -2.1394 -3.2803 -1.7593
H -4.9779 -2.5187 -0.3212
S 0.3419 -2.4592 0.8215
H -2.2628 0.9846 0.3375
H 0.3057 3.6758 3.1296
H -0.5092 0.2760 2.4421
H 1.9550 -1.8885 -1.1355
C 2.0603 1.1583 0.3991
C 2.6925 1.9615 1.5298
H 2.9080 1.2833 2.3714
C -0.3141 -2.2943 2.4657
C -0.3708 0.7329 1.4614
H 0.1369 -2.9274 -2.1671
C -0.7846 -0.2144 -0.7351
C -1.2103 -1.2317 -1.8173
H 2.8400 0.5568 -0.0738
N 1.1875 -1.2570 -1.3277
H 1.4663 1.0240 -2.5763
H 2.4373 3.7117 2.5084
C -0.4390 2.2359 1.7313
C -1.5211 0.2098 0.5308

## C[C@@H](Cc1n[nH]nc1C(=O)O)C(=O)[C@@]1(C(C)(C)C)CCCN1, C15H24N4O3

Rotational constants (GHz): 0.494, 0.174, 0.162

46
C15H24N4O3
C 0.4450 -1.5311 -0.3300
O 1.2512 -0.1862 -2.1412
H -1.0290 -1.6673 1.3066
C -1.0053 -1.5397 0.2277
N -0.9800 4.1976 -1.4004
H 3.1891 -0.9403 -0.3559
O -2.4736 1.3000 1.3901
H -1.0349 -3.6968 -2.3418
C 2.9119 -1.8903 0.1028
H 3.6635 -2.1310 0.8556
C 0.7377 -0.1899 -1.0401
H -3.2604 4.0775 2.1854
C -0.9171 -2.7540 -1.8104
O -3.2822 3.1278 2.3647
C -1.7036 -2.6828 -0.5143
N -1.5519 5.1235 -0.6425
H 2.3897 1.6792 0.1411
H 2.9430 -2.6635 -0.6638
N -2.1855 4.6972 0.4248
H -2.7656 -2.4973 -0.6620
H 2.2439 -1.1085 2.6518
H -1.5856 -3.6197 0.0297
H 1.0729 -2.3316 -2.0903
C 1.5573 -0.7794 1.8709
H 0.5773 -0.6431 2.3294
C 0.3528 1.1509 -0.4191
H 2.0282 -3.4259 2.1110
H -0.0201 1.0012 0.5930
C -0.7862 1.7352 -1.2800
H -1.5111 -0.5978 0.0285
C 1.2410 -3.1907 1.3933
H 1.9095 0.1888 1.5210
H 1.8913 2.2533 -1.4483
C -2.5978 2.4952 1.4017
C 1.5315 -1.8295 0.7584
C -1.2609 3.0526 -0.7762
C -2.0162 3.3734 0.3684
N 0.4562 -2.6032 -1.3339
H -0.4225 1.8610 -2.2991
H -1.5059 6.0992 -0.8781
H 1.2104 -3.9684 0.6345
H -1.6283 1.0429 -1.3006
H 1.2941 3.0534 0.0114
H -1.2233 -1.9384 -2.4819
H 0.2936 -3.1937 1.9335
C 1.5559 2.0904 -0.4255

## CS(=O)(=O)[C@@H]1OC[C@@H](B(O)OC(N)=O)[C@@H]1OC(=O)C1CC1, C10H16BNO8S

Rotational constants (GHz): 0.417, 0.232, 0.169

37
C10H16BNO8S
H 3.4638 3.2709 -2.2704
O -1.4434 -1.4835 2.1027
C -2.6000 -3.5099 0.9622
C 0.0962 -0.6931 -0.5083
C -1.4709 2.8795 1.0244
C -0.7785 -1.9474 -0.4353
O 2.3128 1.0272 -0.4123
H -1.3692 3.5192 -1.1148
H -3.4797 3.0779 0.1205
C -2.6726 2.3858 0.3023
C 1.3366 -2.5114 0.3977
H 2.1212 -2.8195 -0.2922
H 1.5058 -2.9854 1.3607
O -0.0482 1.5277 -2.0710
O 3.7345 -0.6250 0.6088
H -3.3809 -3.5085 1.7193
C 3.3144 1.7990 -0.9021
H 0.4768 -0.5819 -1.5228
C -0.6222 1.5233 -1.0063
H -3.0041 -3.8172 0.0017
H 4.4077 0.0316 0.3626
H -1.3233 -2.1550 -1.3571
C -1.3960 2.6548 -0.4714
O -3.1483 -1.0446 0.3401
H -1.7643 -4.1330 1.2612
H 0.7934 -0.7495 1.4857
H 1.8649 2.5912 -2.0773
C 1.2037 -0.9977 0.5036
H -0.9410 2.1749 1.6455
O 0.0823 -3.0052 -0.1406
O 4.4802 1.6779 -0.5844
B 2.5216 -0.1779 0.2505
H -2.9511 1.3514 0.4323
O -0.6290 0.4743 -0.1560
S -2.0620 -1.8316 0.8539
H -1.4469 3.9082 1.3476
N 2.8155 2.7026 -1.7611

## CS(=O)(=O)[C@@H]1OC[C@H](B(O)OC(N)=O)[C@@H]1OC(=O)C1CC1, C10H16BNO8S

Rotational constants (GHz): 0.390, 0.223, 0.167

37
C10H16BNO8S
S 2.1595 -1.0108 0.5549
H -0.3971 -2.2480 1.8891
O 0.0585 0.5848 -0.6251
C 1.1667 2.8112 -3.3216
H -0.3440 -2.0310 -0.6275
H -5.4728 -0.3112 -0.7927
N -5.3500 -0.2677 0.2004
H -0.3102 1.6102 1.1058
H -2.0145 0.2673 1.7224
H 1.1390 3.7104 -2.7260
C -0.6229 -1.2561 2.2793
H 0.7259 2.8745 -4.3038
C 3.2638 -1.6696 1.7611
H -6.1582 -0.2258 0.7901
H 3.0481 2.1550 -2.3707
H -1.2258 -1.3454 3.1766
C 1.1068 0.0812 1.5654
H 0.4055 0.7179 -3.0443
C 0.7940 1.6199 -1.1103
C -1.2682 -0.3444 1.2242
C -4.2231 -0.7937 0.7401
O -4.0497 -0.9962 1.9186
B -1.9504 -1.1718 0.0476
H 2.6916 -2.1819 2.5271
O -1.3018 -2.0031 -0.7738
O 1.3498 -2.1082 0.0756
H 1.7649 0.8825 1.8984
C 2.3113 1.8858 -3.1110
H 3.8512 -0.8559 2.1770
O 1.2483 2.4844 -0.4050
O 2.9107 -0.2254 -0.3795
O -3.3162 -1.0664 -0.2213
H 3.9029 -2.3613 1.2169
H 2.6650 1.2986 -3.9433
C -0.1212 0.5876 0.7899
C 0.9477 1.5190 -2.5693
O 0.6150 -0.6162 2.6647

## CS(=O)(=O)[C@@H]1OC[C@H](B(O)OC(N)=O)[C@H]1OC(=O)C1CC1, C10H16BNO8S

Rotational constants (GHz): 0.380, 0.205, 0.152

37
C10H16BNO8S
C -2.0425 1.0591 3.6723
O 1.0914 0.3665 -0.3383
H 0.8154 -2.8351 -4.0251
H -1.5398 -3.0164 0.8240
N -1.4684 1.1983 4.8865
H -0.7436 -3.4924 -3.4170
C -1.3949 -2.1914 0.1325
H -3.2566 1.0186 1.5903
H -0.8749 0.3624 -0.9488
C -0.2571 -2.6799 -3.9480
O -0.4803 -2.6495 -0.8839
C 3.0103 2.3908 -0.9724
O -0.0007 1.8534 0.9415
H -0.5397 0.8531 5.0292
C 0.1276 -1.5202 -1.4418
C 1.0067 1.5108 0.3681
O -2.7766 0.4404 0.9759
C 3.5844 1.5824 0.1374
C 2.2607 2.2829 0.3407
C -0.1454 -0.3245 -0.5172
C -0.7075 -0.9809 0.7483
H 1.1971 -1.6853 -1.5794
H 3.4484 3.3516 -1.1904
O -3.0722 1.6078 3.3381
O 0.2316 -0.1289 -3.6463
H 2.5852 1.8634 -1.8121
B -1.6582 -0.0166 1.5561
H 2.2331 3.1520 0.9776
H 4.4220 1.9841 0.6852
H -0.6945 -2.5424 -4.9339
H -2.3448 -1.9173 -0.3287
O -1.3353 0.2046 2.9040
S -0.5612 -1.1797 -3.0725
H 0.1374 -1.3218 1.3506
O -1.9796 -1.0203 -2.9330
H -1.8326 1.9112 5.4880
H 3.5549 0.5090 0.0425

## O=C(CF)C(=O)Cc1cccs1, C8H7FO2S

Rotational constants (GHz): 1.469, 0.480, 0.430

19
C8H7FO2S
H 0.8548 -1.7889 -0.9919
C -0.1515 -0.8017 2.9580
C 0.4227 -1.0530 1.5836
H 1.3298 3.0395 -1.8591
C -0.1482 -1.3723 -0.9208
S -1.5348 0.8688 -1.8853
F 0.8476 -0.4933 3.8380
C -0.6119 -1.4271 0.5139
H -0.8625 0.0243 2.9059
H -0.6842 -1.6885 3.3006
H -0.8386 -1.9593 -1.5226
H 1.9475 0.6089 -1.0334
C 0.6251 2.2262 -1.7856
C -0.6965 2.3442 -2.1076
C 0.9618 0.9157 -1.3497
H -1.2183 3.2125 -2.4717
O -1.7326 -1.7200 0.8625
C -0.1080 0.0631 -1.3602
O 1.5978 -0.9991 1.3256